**Geometry (calculated, isolated molecules, Å, at the energy minimum)**

**CS/C=C\N, C3H7NS**

Rotational constants (GHz): 7.048, 2.653, 2.364

12
CS/C=C\N
H 1.728 1.727 -1.384
H 1.207 -1.512 1.096
C 1.463 0.250 -0.020
H -2.854 -0.495 0.038
C 0.809 -0.872 0.324
C -1.873 -0.337 0.482
H 0.312 0.826 -1.564
H -1.891 -0.659 1.520
H -1.613 0.717 0.423
H 2.387 0.506 0.483
S -0.693 -1.332 -0.465
N 1.017 1.180 -0.934

**CS/C=C\N(C)C, C5H11NS**

Rotational constants (GHz): 5.317, 1.061, 0.955

18
CS/C=C\N(C)C
H -1.018 1.140 3.899
C -0.386 0.474 -0.901
H -1.340 1.929 0.204
C 0.461 -1.735 -0.257
H 0.241 1.764 2.811
C -0.922 0.931 0.249
S -1.184 0.113 1.780
H -0.410 1.172 -1.729
C 1.077 -0.715 -2.364
C -0.806 1.482 2.888
H 2.075 -0.396 -2.042
H -0.397 -1.936 0.376
H 1.289 -1.413 0.383
H 0.725 -0.029 -3.131
H 1.159 -1.708 -2.803
H 0.746 -2.657 -0.761
N 0.128 -0.753 -1.268
H -1.439 2.338 2.664